Calculated reaction energies (gas phase, 298.15 K, ±0.9 kcal/mol):

reaction: reaction enthalpy (kcal/mol), Gibbs energy of reaction (kcal/mol)
O=C(OCC1CC1)C(O)Cc1ccccc1 + O ⇌ O=C(O)C(O)Cc1ccccc1 + OCC1CC1: 5.6, 3.4